**Reaction enthalpies from bond strengths (calculated, gas phase, 298.15 K, bond dissociation enthalpies in kcal/mol, ±0.6 kcal/mol)**

CC(=O)Nc1cccc(NC(C)=O)n1 + F (hydrogen fluoride) -> CC(=O)NF + CC(=O)Nc1ccccn1 (2-acetamidopyridine); broken N-C in CC(=O)Nc1cccc(NC(C)=O)n1 110.7, F-H in F (hydrogen fluoride) 136.3; formed N-F in CC(=O)NF 71.9, C-H in CC(=O)Nc1ccccn1 (2-acetamidopyridine) 108.0; ΔH 247.0 - 179.9 = 67.1 kcal/mol